Calculated positions (Å), relaxed molecules. Atoms in the order of the SMILES, hydrogens last

CC(=O)O/C=N\C(=O)CF

Bonds of each atom but hydrogen, with their lengths:
C1: C2 1.492, H11 1.082, H12 1.088, H13 1.088
C2: C1 1.492, O3 1.195, O4 1.384
O3: C2 1.195
O4: C2 1.384, C5 1.368
C5: O4 1.368, N6 1.255, H14 1.080
N6: C5 1.255, C7 1.399
C7: N6 1.399, O8 1.205, C9 1.516
O8: C7 1.205
C9: C7 1.516, F10 1.378, H15 1.087, H16 1.090
F10: C9 1.378

Double bonds: C2=O3, C5=N6, C7=O8

Angles: C1–C2–O3 127°, C1–C2–O4 110°, O3–C2–O4 123°, C2–O4–C5 117°, O4–C5–N6 121°, C5–N6–C7 121°, N6–C7–O8 124°, N6–C7–C9 116°, O8–C7–C9 121°, C7–C9–F10 112°

atom x y z
C1 2.694 -0.526 0.371
C2 1.886 0.173 -0.671
O3 2.258 0.558 -1.739
O4 0.584 0.327 -0.227
C5 -0.304 0.921 -1.082
N6 -1.497 1.123 -0.748
C7 -1.972 0.737 0.510
O8 -2.080 1.493 1.442
C9 -2.501 -0.681 0.603
F10 -1.972 -1.497 -0.373
H11 3.726 -0.581 0.049
H12 2.292 -1.526 0.522
H13 2.613 0.009 1.315
H14 0.097 1.202 -2.045
H15 -2.239 -1.076 1.581
H16 -3.585 -0.658 0.492

N#Cc1ccc([C@@H]2CC[C@@H]2c2ccncc2)cc1

Bonds of each atom but hydrogen, with their lengths:
N1: C2 1.158
C2: N1 1.158, C3 1.434
C3: C2 1.434, C4 1.396, C18 1.395
C4: C3 1.396, C5 1.386, H19 1.080
C5: C4 1.386, C6 1.397, H20 1.080
C6: C5 1.397, C7 1.495, C17 1.397
C7: C6 1.495, C8 1.543, C10 1.581, H21 1.091
C8: C7 1.543, C9 1.542, H22 1.088, H23 1.088
C9: C8 1.542, C10 1.544, H24 1.088, H25 1.088
C10: C7 1.581, C9 1.544, C11 1.498, H26 1.089
C11: C10 1.498, C12 1.396, C16 1.392
C12: C11 1.396, C13 1.387, H27 1.082
C13: C12 1.387, N14 1.338, H28 1.082
N14: C13 1.338, C15 1.333
C15: N14 1.333, C16 1.392, H29 1.083
C16: C11 1.392, C15 1.392, H30 1.080
C17: C6 1.397, C18 1.386, H31 1.082
C18: C3 1.395, C17 1.386, H32 1.080

Triple bond: N1#C2
Aromatic bonds: C3:C4, C3:C18, C4:C5, C5:C6, C6:C17, C11:C12, C11:C16, C12:C13, C13:N14, N14:C15, C15:C16, C17:C18

Angles: N1–C2–C3 180°, C2–C3–C4 120°, C2–C3–C18 120°, C4–C3–C18 120°, C3–C4–C5 120°, C4–C5–C6 121°, C5–C6–C7 122°, C5–C6–C17 118°, C7–C6–C17 119°, C6–C7–C8 122°, C6–C7–C10 120°, C8–C7–C10 88°, C7–C8–C9 88°, C8–C9–C10 89°, C7–C10–C9 87°, C7–C10–C11 113°, C9–C10–C11 117°, C10–C11–C12 119°, C10–C11–C16 124°, C12–C11–C16 117°, C11–C12–C13 120°, C12–C13–N14 124°, C13–N14–C15 116°, N14–C15–C16 124°, C11–C16–C15 119°, C6–C17–C18 121°, C3–C18–C17 120°

atom x y z
N1 -3.136 3.219 -3.688
C2 -2.539 2.391 -3.142
C3 -1.798 1.365 -2.467
C4 -2.170 0.964 -1.183
C5 -1.451 -0.028 -0.534
C6 -0.351 -0.635 -1.145
C7 0.483 -1.659 -0.445
C8 -0.096 -2.596 0.635
C9 1.254 -2.505 1.375
C10 1.559 -1.195 0.617
C11 1.184 0.084 1.301
C12 1.536 1.300 0.713
C13 1.124 2.490 1.294
N14 0.396 2.558 2.414
C15 0.073 1.396 2.981
C16 0.435 0.152 2.472
C17 0.004 -0.224 -2.432
C18 -0.705 0.766 -3.094
H19 -3.017 1.431 -0.702
H20 -1.746 -0.320 0.463
H21 1.006 -2.259 -1.191
H22 -0.440 -3.575 0.307
H23 -0.890 -2.115 1.202
H24 1.245 -2.471 2.462
H25 1.933 -3.293 1.057
H26 2.564 -1.099 0.209
H27 2.119 1.320 -0.198
H28 1.387 3.437 0.841
H29 -0.510 1.458 3.892
H30 0.128 -0.741 2.997
H31 0.849 -0.689 -2.923
H32 -0.424 1.075 -4.090

NC(=O)CC(=O)B(O)O

Bonds of each atom but hydrogen, with their lengths:
N1: C2 1.347, H10 0.999, H11 1.004
C2: N1 1.347, O3 1.224, C4 1.511
O3: C2 1.224
C4: C2 1.511, C5 1.529, H12 1.087, H13 1.093
C5: C4 1.529, O6 1.219, B7 1.627
O6: C5 1.219
B7: C5 1.627, O8 1.351, O9 1.340
O8: B7 1.351, H14 0.962
O9: B7 1.340, H15 0.973

Double bonds: C2=O3, C5=O6

Angles: N1–C2–O3 122°, N1–C2–C4 116°, O3–C2–C4 122°, C2–C4–C5 112°, C4–C5–O6 119°, C4–C5–B7 123°, O6–C5–B7 118°, C5–B7–O8 115°, C5–B7–O9 124°, O8–B7–O9 121°

atom x y z
N1 -2.410 -0.765 0.396
C2 -1.087 -0.713 0.642
O3 -0.420 -1.724 0.819
C4 -0.475 0.668 0.674
C5 0.511 0.890 -0.473
O6 0.308 1.809 -1.248
B7 1.866 0.008 -0.656
O8 2.775 0.515 -1.517
O9 2.109 -1.131 0.007
H10 -2.945 0.060 0.217
H11 -2.849 -1.666 0.333
H12 -1.222 1.457 0.636
H13 0.083 0.739 1.611
H14 2.430 1.317 -1.920
H15 1.324 -1.462 0.478

C=C[C@@H](C=O)CCOC

Bonds of each atom but hydrogen, with their lengths:
C1: C2 1.332, H10 1.080, H11 1.082
C2: C1 1.332, C3 1.503, H12 1.087
C3: C2 1.503, C4 1.513, C6 1.524, H13 1.095
C4: C3 1.513, O5 1.206, H14 1.106
O5: C4 1.206
C6: C3 1.524, C7 1.512, H15 1.091, H16 1.090
C7: C6 1.512, O8 1.412, H17 1.097, H18 1.097
O8: C7 1.412, C9 1.408
C9: O8 1.408, H19 1.086, H20 1.095, H21 1.094

Double bonds: C1=C2, C4=O5

Angles: C1–C2–C3 124°, C2–C3–C4 108°, C2–C3–C6 113°, C4–C3–C6 112°, C3–C4–O5 125°, C3–C6–C7 112°, C6–C7–O8 109°, C7–O8–C9 111°

atom x y z
C1 -0.642 -1.972 -1.409
C2 -0.887 -1.561 -0.166
C3 -1.238 -0.149 0.209
C4 -2.671 -0.135 0.694
O5 -3.017 0.184 1.804
C6 -0.288 0.438 1.246
C7 1.127 0.545 0.725
O8 1.122 1.363 -0.426
C9 2.413 1.489 -0.974
H10 -0.402 -3.003 -1.623
H11 -0.669 -1.280 -2.240
H12 -0.842 -2.274 0.653
H13 -1.209 0.458 -0.702
H14 -3.414 -0.463 -0.056
H15 -0.294 -0.182 2.144
H16 -0.644 1.425 1.542
H17 1.523 -0.446 0.471
H18 1.781 0.982 1.490
H19 2.334 2.120 -1.854
H20 2.814 0.513 -1.265
H21 3.101 1.951 -0.260

O=C1OC[C@@H](OC(F)(F)F)[C@H]1c1ccco1

Bonds of each atom but hydrogen, with their lengths:
O1: C2 1.191
C2: O1 1.191, O3 1.357, C11 1.522
O3: C2 1.357, C4 1.433
C4: O3 1.433, C5 1.522, H17 1.083, H18 1.091
C5: C4 1.522, O6 1.434, C11 1.524, H19 1.085
O6: C5 1.434, C7 1.340
C7: O6 1.340, F8 1.316, F9 1.336, F10 1.343
F8: C7 1.316
F9: C7 1.336
F10: C7 1.343
C11: C2 1.522, C5 1.524, C12 1.481, H20 1.097
C12: C11 1.481, C13 1.353, O16 1.363
C13: C12 1.353, C14 1.435, H21 1.074
C14: C13 1.435, C15 1.351, H22 1.075
C15: C14 1.351, O16 1.364, H23 1.075
O16: C12 1.363, C15 1.364

Double bond: O1=C2
Aromatic bonds: C12:C13, C12:O16, C13:C14, C14:C15, C15:O16

Angles: O1–C2–O3 123°, O1–C2–C11 129°, O3–C2–C11 109°, C2–O3–C4 111°, O3–C4–C5 106°, C4–C5–O6 110°, C4–C5–C11 101°, O6–C5–C11 107°, C5–O6–C7 115°, O6–C7–F8 108°, O6–C7–F9 112°, O6–C7–F10 112°, F8–C7–F9 109°, F8–C7–F10 109°, F9–C7–F10 106°, C2–C11–C5 102°, C2–C11–C12 115°, C5–C11–C12 116°, C11–C12–C13 134°, C11–C12–O16 115°, C13–C12–O16 111°, C12–C13–C14 106°, C13–C14–C15 106°, C14–C15–O16 111°, C12–O16–C15 106°

atom x y z
O1 1.716 1.108 -2.305
C2 0.698 0.563 -2.012
O3 0.122 -0.385 -2.793
C4 -1.081 -0.878 -2.191
C5 -0.984 -0.505 -0.719
O6 -0.185 -1.464 -0.014
C7 -0.873 -2.391 0.667
F8 -0.018 -3.239 1.197
F9 -1.612 -1.861 1.646
F10 -1.722 -3.075 -0.117
C11 -0.185 0.791 -0.793
C12 0.538 1.178 0.440
C13 1.836 1.407 0.746
C14 1.857 1.730 2.144
C15 0.575 1.671 2.567
O16 -0.255 1.337 1.537
H17 -1.125 -1.949 -2.348
H18 -1.939 -0.395 -2.660
H19 -1.948 -0.389 -0.234
H20 -0.890 1.582 -1.078
H21 2.661 1.363 0.060
H22 2.716 1.973 2.743
H23 0.099 1.831 3.517

O=C(C[C@@H]1CO1)C[C@@H](O)[N+](=O)[O-]

Bonds of each atom but hydrogen, with their lengths:
O1: C2 1.216
C2: O1 1.216, C3 1.510, C7 1.515
C3: C2 1.510, C4 1.511, H13 1.092, H14 1.090
C4: C3 1.511, C5 1.460, O6 1.429, H15 1.084
C5: C4 1.460, O6 1.437, H16 1.082, H17 1.083
O6: C4 1.429, C5 1.437
C7: C2 1.515, C8 1.524, H18 1.088, H19 1.094
C8: C7 1.524, O9 1.364, N10 1.537, H20 1.086
O9: C8 1.364, H21 0.969
N10: C8 1.537, O11 1.219, O12 1.218
O11: N10 1.219
O12: N10 1.218

Double bonds: O1=C2, N10=O11

Angles: O1–C2–C3 121°, O1–C2–C7 122°, C3–C2–C7 117°, C2–C3–C4 111°, C3–C4–C5 123°, C3–C4–O6 116°, C5–C4–O6 60°, C4–C5–O6 59°, C4–O6–C5 61°, C2–C7–C8 114°, C7–C8–O9 115°, C7–C8–N10 107°, O9–C8–N10 111°, C8–N10–O11 116°, C8–N10–O12 118°, O11–N10–O12 126°

atom x y z
O1 -0.656 0.648 1.670
C2 -0.756 -0.196 0.800
C3 -0.317 -1.619 1.049
C4 1.098 -1.833 0.564
C5 2.124 -0.798 0.646
O6 1.474 -1.096 -0.601
C7 -1.331 0.119 -0.566
C8 -1.145 1.566 -1.008
O9 -1.526 2.508 -0.098
N10 0.339 1.729 -1.375
O11 0.646 1.425 -2.515
O12 1.098 2.114 -0.504
H13 -0.983 -2.305 0.522
H14 -0.374 -1.819 2.119
H15 1.423 -2.867 0.555
H16 3.163 -1.095 0.691
H17 1.881 0.173 1.060
H18 -0.908 -0.552 -1.310
H19 -2.406 -0.074 -0.511
H20 -1.651 1.748 -1.951
H21 -1.191 2.224 0.766

C=CCN/C=C/CF

Bonds of each atom but hydrogen, with their lengths:
C1: C2 1.332, H9 1.083, H10 1.080
C2: C1 1.332, C3 1.494, H11 1.084
C3: C2 1.494, N4 1.449, H12 1.093, H13 1.096
N4: C3 1.449, C5 1.377, H14 1.006
C5: N4 1.377, C6 1.342, H15 1.083
C6: C5 1.342, C7 1.482, H16 1.080
C7: C6 1.482, F8 1.402, H17 1.089, H18 1.089
F8: C7 1.402

Double bonds: C1=C2, C5=C6

Angles: C1–C2–C3 124°, C2–C3–N4 110°, C3–N4–C5 120°, N4–C5–C6 127°, C5–C6–C7 121°, C6–C7–F8 111°

atom x y z
C1 3.341 -0.988 -0.541
C2 2.212 -0.607 -1.136
C3 1.069 0.025 -0.411
N4 -0.125 -0.783 -0.560
C5 -1.302 -0.369 0.023
C6 -1.558 0.844 0.538
C7 -2.906 1.178 1.054
F8 -2.886 1.324 2.448
H9 3.485 -0.850 0.523
H10 4.150 -1.434 -1.100
H11 2.080 -0.757 -2.201
H12 0.858 1.008 -0.841
H13 1.327 0.180 0.643
H14 0.038 -1.775 -0.517
H15 -2.087 -1.115 0.003
H16 -0.795 1.607 0.592
H17 -3.621 0.390 0.822
H18 -3.276 2.124 0.661

CC(=O)N[C@@H]1C[C@H]1c1ccccc1

Bonds of each atom but hydrogen, with their lengths:
C1: C2 1.508, H14 1.087, H15 1.088, H16 1.087
C2: C1 1.508, O3 1.218, N4 1.363
O3: C2 1.218
N4: C2 1.363, C5 1.427, H17 1.003
C5: N4 1.427, C6 1.500, C7 1.499, H18 1.083
C6: C5 1.500, C7 1.504, H19 1.080, H20 1.080
C7: C5 1.499, C6 1.504, C8 1.489, H21 1.082
C8: C7 1.489, C9 1.398, C13 1.392
C9: C8 1.398, C10 1.388, H22 1.082
C10: C9 1.388, C11 1.394, H23 1.082
C11: C10 1.394, C12 1.388, H24 1.081
C12: C11 1.388, C13 1.392, H25 1.081
C13: C8 1.392, C12 1.392, H26 1.083

Double bond: C2=O3
Aromatic bonds: C8:C9, C8:C13, C9:C10, C10:C11, C11:C12, C12:C13

Angles: C1–C2–O3 122°, C1–C2–N4 115°, O3–C2–N4 122°, C2–N4–C5 121°, N4–C5–C6 118°, N4–C5–C7 118°, C6–C5–C7 60°, C5–C6–C7 60°, C5–C7–C6 60°, C5–C7–C8 119°, C6–C7–C8 121°, C7–C8–C9 119°, C7–C8–C13 122°, C9–C8–C13 119°, C8–C9–C10 120°, C9–C10–C11 120°, C10–C11–C12 120°, C11–C12–C13 120°, C8–C13–C12 121°

atom x y z
C1 4.020 0.879 -1.390
C2 2.693 0.604 -0.729
O3 2.230 1.332 0.131
N4 2.048 -0.519 -1.155
C5 0.846 -0.961 -0.526
C6 -0.214 -1.586 -1.384
C7 -0.422 -0.213 -0.807
C8 -1.387 0.024 0.302
C9 -1.039 0.906 1.329
C10 -1.929 1.160 2.364
C11 -3.175 0.536 2.387
C12 -3.525 -0.342 1.370
C13 -2.633 -0.596 0.332
H14 4.083 1.940 -1.617
H15 4.815 0.638 -0.687
H16 4.167 0.302 -2.300
H17 2.528 -1.143 -1.777
H18 0.956 -1.339 0.483
H19 -0.768 -2.409 -0.957
H20 -0.019 -1.660 -2.444
H21 -0.299 0.606 -1.504
H22 -0.064 1.375 1.304
H23 -1.651 1.840 3.158
H24 -3.865 0.733 3.195
H25 -4.490 -0.829 1.381
H26 -2.907 -1.278 -0.463